**Calculated tautomers (isolated molecules, 298.15 K, machine-learned potential, ±0.6 kcal/mol)**

tautomer A,tautomer B,ΔH (A to B) (kcal/mol),ΔG (A to B) (kcal/mol),B at equilibrium (%)
CS(=O)(=O)CC(=O)c1cccc(O)c1,CS(=O)(=O)C=C(O)c1cccc(O)c1,3.8,4.2,<1
CS(=O)(=O)CC(=O)c1cccc(O)c1,CS(=O)(=O)CC(=O)C1=CC=CC(=O)C1,17.4,16.7,<1
CS(=O)(=O)CC(=O)c1cccc(O)c1,CS(=O)(=O)C=C(O)C1=CC=CC(=O)C1,20.6,20.4,<1